# Heats of reaction, calculated (gas phase, 298.15 K, ±0.8 kcal/mol)

| reaction | reaction enthalpy (kcal/mol) |
| --- | --- |
| COc1csc2ccc(S(N)(=O)=O)nc12 + ClCl → COc1c(Cl)sc2ccc(S(N)(=O)=O)nc12 + Cl | -22.5 |
| COc1csc2ccc(S(N)(=O)=O)nc12 + O[N+](=O)[O-] → COc1csc2cc([N+](=O)[O-])c(S(N)(=O)=O)nc12 + O | -18.9 |
| O=C(O)c1cccc2ccc(F)cc12 → Fc1ccc2ccccc2c1 + O=C=O | -6.4 |
| O=C(O)c1cccc2ccc(F)cc12 + C → Cc1cccc2ccc(F)cc12 + O=CO | 7.3 |